**Calculated torsional energies (isolated molecules, the rest relaxed at each angle, atoms numbered as in the SMILES, hydrogens last, ±0.1 kcal/mol)**

NC1CCCC1

H7-N1-C2-C3 angle (degrees): torsional energy (kcal/mol)
- -150: 0.8
- -120: 2.0
- -90: 1.0
- -60: 0.2
- -30: 1.2
- 0: 2.4
- 30: 1.2
- 60: 0.2
- 90: 1.0
- 120: 2.0
- 150: 0.8
- 180: 0.0

CC(=O)[C@@H]1CCO1

C1-C2-C4-C5 angle (degrees): torsional energy (kcal/mol)
- -150: 2.5
- -120: 2.7
- -90: 2.0
- -60: 2.9
- -30: 4.5
- 0: 4.7
- 30: 2.8
- 60: 1.0
- 90: 0.0
- 120: 0.0
- 150: 0.1
- 180: 1.0